**Reaction enthalpies from bond strengths (calculated, gas phase, 298.15 K, bond dissociation enthalpies in kJ/mol, from a machine-learned potential, ±2 kJ/mol)**

CCC(=O)N(C)CC#N + [H][H] → CC#N + CCC(=O)NC: ΔH -80 kJ/mol
  broken: C-N in CCC(=O)N(C)CC#N 334, H-H in [H][H] 435
  formed: C-H in CC#N 403, N-H in CCC(=O)NC 446

CCC(=O)N(C)CC(=O)O + C → CCCC(=O)N(C)CC(=O)O + [H][H]: ΔH 53 kJ/mol
  broken: C-H in CCC(=O)N(C)CC(=O)O 428, C-H in C 438
  formed: C-C in CCCC(=O)N(C)CC(=O)O 378, H-H in [H][H] 435

CCC(=O)N(C)CC(C)C + C → CC + CCC(=O)NCC(C)C: ΔH -17 kJ/mol
  broken: C-N in CCC(=O)N(C)CC(C)C 368, C-H in C 438
  formed: C-C in CC 377, N-H in CCC(=O)NCC(C)C 446

CCC(=O)N(C)CCN + CCl → C + CCC(=O)N(CCl)CCN: ΔH -30 kJ/mol
  broken: H-C in CCC(=O)N(C)CCN 386, C-Cl in CCl 350
  formed: H-C in C 438, C-Cl in CCC(=O)N(CCl)CCN 328